# Computed vibrations (isolated molecules, harmonic)

## C(=C/[C@@H]1CCCNC1)/c1cc[nH]c1, C11H16N2

Frequencies (harmonic, cm-1): 26, 55, 84, 135, 174, 231, 249, 277, 326, 408, 433, 455, 481, 522, 561, 582, 638, 657, 705, 726, 752, 778, 808, 825, 863, 871, 891, 902, 937, 961, 975, 984, 988, 1053, 1081, 1092, 1108, 1123, 1134, 1159, 1169, 1175, 1236, 1246, 1269, 1290, 1310, 1318, 1332, 1346, 1375, 1381, 1386, 1400, 1420, 1447, 1479, 1481, 1488, 1490, 1499, 1504, 1532, 1587, 1699, 3010, 3012, 3014, 3022, 3037, 3068, 3073, 3084, 3087, 3124, 3151, 3260, 3262, 3278, 3507, 3696
Zero-point energy: 6.977 eV
Entropy at 298.15 K (vibrations below 60 cm^-1 counted as 60): 445.6 J/(mol K)
Rotational constants (GHz): 1.816, 0.391, 0.357

## C(=C\[C@@H]1CCCNC1)/c1cc[nH]c1, C11H16N2

Frequencies (harmonic, cm-1): 31, 55, 64, 104, 148, 232, 240, 280, 307, 382, 406, 453, 464, 471, 496, 594, 634, 654, 704, 736, 775, 780, 825, 848, 860, 872, 892, 902, 932, 974, 976, 984, 991, 1052, 1084, 1093, 1111, 1133, 1140, 1156, 1166, 1169, 1228, 1250, 1277, 1306, 1308, 1324, 1328, 1346, 1359, 1367, 1382, 1390, 1404, 1430, 1476, 1480, 1488, 1488, 1499, 1503, 1534, 1595, 1714, 3001, 3010, 3017, 3018, 3023, 3070, 3075, 3087, 3088, 3124, 3134, 3251, 3262, 3275, 3505, 3699
Zero-point energy: 6.961 eV
Entropy at 298.15 K (vibrations below 60 cm^-1 counted as 60): 454.4 J/(mol K)
Rotational constants (GHz): 2.842, 0.275, 0.272

## C(=C/[C@@H]1CCCNC1)/c1cn[nH]n1, C9H14N4

Frequencies (harmonic, cm-1): 32, 49, 75, 134, 170, 238, 246, 289, 328, 410, 434, 455, 519, 532, 564, 590, 702, 715, 751, 783, 787, 834, 869, 872, 889, 939, 972, 985, 988, 998, 1025, 1050, 1102, 1116, 1136, 1154, 1169, 1175, 1199, 1229, 1246, 1262, 1298, 1316, 1327, 1348, 1350, 1366, 1383, 1390, 1394, 1400, 1433, 1478, 1486, 1489, 1497, 1499, 1504, 1562, 1699, 3006, 3015, 3018, 3023, 3050, 3069, 3074, 3088, 3102, 3136, 3172, 3273, 3504, 3682
Zero-point energy: 6.351 eV
Entropy at 298.15 K (vibrations below 60 cm^-1 counted as 60): 441.7 J/(mol K)
Rotational constants (GHz): 1.832, 0.413, 0.373

## C(=C\[C@@H]1CCCNC1)/c1cn[nH]n1, C9H14N4

Frequencies (harmonic, cm-1): 30, 54, 64, 104, 148, 232, 240, 286, 312, 385, 417, 455, 472, 502, 517, 600, 709, 716, 756, 777, 828, 850, 864, 872, 892, 934, 976, 988, 991, 994, 1025, 1053, 1110, 1135, 1141, 1159, 1169, 1171, 1206, 1228, 1247, 1261, 1306, 1317, 1325, 1329, 1348, 1368, 1375, 1383, 1392, 1403, 1424, 1481, 1488, 1489, 1495, 1500, 1504, 1556, 1718, 3006, 3010, 3019, 3021, 3025, 3073, 3077, 3088, 3092, 3123, 3168, 3275, 3507, 3686
Zero-point energy: 6.338 eV
Entropy at 298.15 K (vibrations below 60 cm^-1 counted as 60): 449.5 J/(mol K)
Rotational constants (GHz): 2.904, 0.277, 0.274

## C(=C/[C@@H]1CCCNC1)/c1ncc2ccsc2n1, C13H15N3S

Frequencies (harmonic, cm-1): 22, 40, 53, 96, 128, 169, 191, 233, 250, 291, 323, 373, 399, 416, 443, 452, 479, 486, 517, 532, 567, 646, 661, 699, 721, 723, 764, 781, 806, 824, 841, 865, 875, 889, 906, 918, 941, 970, 972, 990, 1011, 1049, 1088, 1099, 1115, 1133, 1136, 1169, 1176, 1220, 1238, 1255, 1264, 1290, 1300, 1315, 1321, 1347, 1351, 1364, 1383, 1389, 1396, 1398, 1433, 1475, 1480, 1487, 1489, 1498, 1503, 1510, 1576, 1608, 1685, 3006, 3015, 3018, 3022, 3057, 3069, 3074, 3088, 3105, 3128, 3162, 3193, 3220, 3249, 3500
Zero-point energy: 7.173 eV
Entropy at 298.15 K (vibrations below 60 cm^-1 counted as 60): 498.6 J/(mol K)
Rotational constants (GHz): 0.780, 0.253, 0.203

## C(=C/[C@@H]1CCCNCOC1)/c1cncs1, C11H16N2OS

Frequencies (harmonic, cm-1): 28, 35, 49, 117, 123, 153, 197, 231, 242, 287, 296, 344, 369, 413, 455, 466, 497, 531, 572, 587, 618, 663, 693, 713, 768, 770, 804, 820, 848, 876, 877, 888, 918, 959, 988, 994, 1019, 1070, 1077, 1095, 1131, 1149, 1162, 1177, 1185, 1205, 1223, 1243, 1261, 1297, 1299, 1309, 1323, 1334, 1351, 1355, 1391, 1399, 1405, 1411, 1416, 1433, 1457, 1470, 1483, 1485, 1491, 1501, 1522, 1535, 1685, 2981, 3004, 3006, 3020, 3027, 3030, 3064, 3070, 3077, 3079, 3104, 3134, 3158, 3218, 3228, 3565
Zero-point energy: 7.148 eV
Entropy at 298.15 K (vibrations below 60 cm^-1 counted as 60): 489.3 J/(mol K)
Rotational constants (GHz): 1.018, 0.316, 0.289